Bond dissociation enthalpies, computed (gas phase, 298.15 K, machine-learned potential, ±0.4 kcal/mol)

N#CCCC(=O)F

bond: radicals formed, bond dissociation enthalpy (kcal/mol)
C-C: [C]#N + [CH2]CC(=O)F, 119.2
C-C: [CH2]C#N + [CH2]C(=O)F, 77.9
C-C: [CH2]CC#N + O=[C]F, 96.1
C-F: N#CCC[C]=O + [F] (fluorine atom), 121.3
C-H: N#C[CH]CC(=O)F + [H] (hydrogen atom), 93.9
C-H: N#CC[CH]C(=O)F + [H] (hydrogen atom), 96.1

NCC(=O)F

C-N: [NH2] (amino radical) + [CH2]C(=O)F, 82.3
C-C: [CH2]N + O=[C]F, 89.7
C-F: NC[C]=O + [F] (fluorine atom), 120.9
N-H: [NH]CC(=O)F + [H] (hydrogen atom), 101.8
C-H: N[CH]C(=O)F + [H] (hydrogen atom), 79.5

NCCC(=O)F

C-N: [NH2] (amino radical) + [CH2]CC(=O)F, 85.7
C-C: [CH2]N + [CH2]C(=O)F, 78.8
C-C: [CH2]CN + O=[C]F, 97.0
C-F: NCC[C]=O + [F] (fluorine atom), 120.8
N-H: [NH]CCC(=O)F + [H] (hydrogen atom), 99.7
C-H: N[CH]CC(=O)F + [H] (hydrogen atom), 92.5
C-H: NC[CH]C(=O)F + [H] (hydrogen atom), 94.4

O=C(F)CBr

C-F: O=[C]CBr + [F] (fluorine atom), 117.5
C-C: O=[C]F + [CH2]Br, 90.4
C-Br: [CH2]C(=O)F + [Br] (bromine atom), 61.0
C-H: O=C(F)[CH]Br + [H] (hydrogen atom), 92.1

O=C(F)CC1CO1

C-F: O=[C]CC1CO1 + [F] (fluorine atom), 121.5
C-C: O=[C]F + [CH2]C1CO1, 93.2
C-C: [CH2]C(=O)F + [CH]1CO1, 91.3
C-H: O=C(F)[CH]C1CO1 + [H] (hydrogen atom), 92.5
C-H: O=C(F)C[C]1CO1 + [H] (hydrogen atom), 104.2
C-H: O=C(F)CC1[CH]O1 + [H] (hydrogen atom), 104.2

O=C(F)CCF

C-F: O=[C]CCF + [F] (fluorine atom), 121.6
C-C: O=[C]F + [CH2]CF, 96.1
C-C: [CH2]C(=O)F + [CH2]F, 87.0
C-F: [CH2]CC(=O)F + [F] (fluorine atom), 111.6
C-H: O=C(F)[CH]CF + [H] (hydrogen atom), 95.7
C-H: O=C(F)C[CH]F + [H] (hydrogen atom), 100.6